Distorted molecules, calculated positions (Å), relaxed positions (Å), forces (eV/Å, ±0.009) and work on the way back, half of force times distance (eV). Atoms in the order of the SMILES, hydrogens last

## NCCOCCCl

atom	x (Å)	y (Å)	z (Å)	x0 (Å)	y0 (Å)	z0 (Å)	Fx (eV/Å)	Fy (eV/Å)	Fz (eV/Å)	work (eV)
N1	1.677	1.494	-1.456	1.652	1.433	-1.384	-4.431	-5.628	1.766	0.291
C2	0.468	1.922	-0.712	0.490	1.968	-0.684	3.324	5.680	0.809	0.179
C3	-0.503	0.959	-0.478	-0.546	0.885	-0.527	-3.720	-4.122	-2.116	0.284
O4	-0.054	-0.098	0.284	-0.003	-0.118	0.313	2.541	-0.239	1.936	0.095
C5	-0.836	-1.209	0.492	-0.878	-1.211	0.458	-3.616	0.644	-2.327	0.115
C6	-0.189	-2.181	1.354	-0.201	-2.197	1.380	-2.006	0.427	3.314	0.052
Cl7	-1.266	-3.603	1.658	-1.264	-3.604	1.633	0.422	0.570	-0.266	0.003
H8	2.009	0.677	-0.882	2.053	0.686	-0.832	-0.035	1.081	-1.148	-0.025
H9	2.355	2.119	-1.485	2.365	2.144	-1.481	3.474	3.692	0.077	0.064
H10	0.034	2.806	-1.259	0.057	2.771	-1.283	0.126	-0.999	0.410	0.014
H11	0.686	2.348	0.321	0.717	2.376	0.307	0.385	-0.186	-0.936	0.010
H12	-1.452	1.270	-0.080	-1.461	1.289	-0.080	-0.300	0.952	0.316	0.010
H13	-0.740	0.545	-1.466	-0.787	0.458	-1.506	-0.382	-0.215	-0.269	0.024
H14	-1.864	-0.965	0.899	-1.833	-0.891	0.889	0.948	0.108	-0.153	0.019
H15	-1.069	-1.672	-0.502	-1.082	-1.679	-0.510	0.178	0.060	0.544	-0.004
H16	0.664	-2.493	0.943	0.728	-2.559	0.951	3.304	-1.611	-1.565	0.153
H17	0.047	-1.748	2.340	-0.007	-1.751	2.351	-0.212	-0.212	-0.396	0.004

Sum of the work: 1.288 eV. Energy above the relaxed shape: 1.231 eV

## CN(CF)C(=O)CCc1ccccc1

atom	x (Å)	y (Å)	z (Å)	x0 (Å)	y0 (Å)	z0 (Å)	Fx (eV/Å)	Fy (eV/Å)	Fz (eV/Å)	work (eV)
C1	1.924	1.211	2.191	1.919	1.232	2.159	-0.105	0.977	-1.230	0.030
N2	1.570	0.804	0.809	1.546	0.796	0.822	-0.476	1.114	1.523	0.011
C3	0.897	1.796	0.033	0.925	1.750	-0.016	2.517	-3.076	-2.666	0.171
F4	1.867	2.508	-0.724	1.870	2.521	-0.697	-0.669	0.192	0.550	0.008
C5	1.922	-0.474	0.446	1.899	-0.468	0.412	-3.110	3.438	-5.151	0.134
O6	2.383	-1.230	1.175	2.398	-1.269	1.183	2.694	-4.123	4.248	0.118
C7	1.623	-0.904	-1.006	1.628	-0.879	-1.022	-0.116	1.902	-1.332	0.034
C8	0.420	-1.859	-1.120	0.418	-1.825	-1.095	-0.567	1.559	1.530	0.046
C9	-0.876	-1.123	-0.710	-0.864	-1.131	-0.727	0.484	-0.750	-0.850	0.013
C10	-1.652	-0.466	-1.698	-1.621	-0.478	-1.700	1.796	-1.075	-0.052	0.034
C11	-2.767	0.216	-1.371	-2.761	0.239	-1.354	-1.065	0.840	1.365	0.018
C12	-3.139	0.300	-0.009	-3.160	0.313	-0.024	-0.475	0.407	-1.000	0.015
C13	-2.401	-0.341	0.961	-2.418	-0.342	0.954	-0.635	-0.031	0.849	0.002
C14	-1.281	-1.100	0.618	-1.279	-1.059	0.604	-0.421	0.995	-0.861	0.026
H15	1.055	1.647	2.682	1.048	1.647	2.665	-0.065	-0.173	0.007	0.000
H16	2.263	0.339	2.710	2.281	0.371	2.709	0.340	-0.185	0.336	0.000
H17	2.681	2.011	2.104	2.701	1.988	2.112	-0.087	-0.542	0.377	0.007
H18	0.328	2.429	0.590	0.345	2.438	0.595	-1.090	1.929	1.758	0.004
H19	0.272	1.306	-0.704	0.289	1.283	-0.757	-0.172	0.036	-0.075	0.000
H20	1.525	0.006	-1.718	1.495	-0.035	-1.694	-0.099	-1.419	1.183	0.045
H21	2.518	-1.393	-1.361	2.520	-1.418	-1.337	0.304	-0.333	0.087	0.006
H22	0.592	-2.663	-0.420	0.601	-2.664	-0.423	0.010	-0.382	0.072	0.000
H23	0.329	-2.248	-2.104	0.347	-2.220	-2.108	-0.002	-0.304	-0.844	-0.003
H24	-1.325	-0.489	-2.729	-1.314	-0.533	-2.738	0.075	-0.138	-0.026	0.004
H25	-3.323	0.733	-2.131	-3.338	0.737	-2.121	-0.253	0.085	-0.083	0.002
H26	-4.024	0.886	0.235	-4.046	0.869	0.248	0.224	-0.204	0.156	0.000
H27	-2.764	-0.268	1.999	-2.729	-0.300	1.988	0.460	-0.135	-0.547	0.013
H28	-0.692	-1.553	1.366	-0.701	-1.565	1.367	0.505	-0.602	0.676	0.002

Sum of the work: 0.740 eV. Energy above the relaxed shape: 0.718 eV